Bonds broken and formed, computed (gas phase, 298.15 K, bond dissociation enthalpies in kJ/mol, machine-learned potential, ±3 kJ/mol)

COC(CCO)(Cc1ccc(C#N)cc1)OC + hydrogen peroxide, OO → methyl hydroperoxide, COO + COC(O)(CCO)Cc1ccc(C#N)cc1: ΔH -29.4 kJ/mol
  broken: O-C in COC(CCO)(Cc1ccc(C#N)cc1)OC 369.8, O-O in hydrogen peroxide, OO 209.5
  formed: O-O in methyl hydroperoxide, COO 184.3, C-O in COC(O)(CCO)Cc1ccc(C#N)cc1 424.4